Calculated bond strengths (isolated molecules, 298.15 K, some bonds left out, from a machine-learned potential, ±0.03 eV):

COC(=O)n1c(CC(=O)c2ccccc2)ccc1NN:

bond	radicals formed	bond dissociation enthalpy (eV)
C-H	COC(=O)n1c(NN)[c]cc1CC(=O)c1ccccc1 + hydrogen atom, [H]	5.197
C-H	COC(=O)n1c(CC(=O)c2ccccc2)[c]cc1NN + hydrogen atom, [H]	5.158
C-H	COC(=O)n1c(CC(=O)c2cc[c]cc2)ccc1NN + hydrogen atom, [H]	4.893
C-H	COC(=O)n1c(CC(=O)c2c[c]ccc2)ccc1NN + hydrogen atom, [H]	4.886
C-H	COC(=O)n1c(CC(=O)c2[c]cccc2)ccc1NN + hydrogen atom, [H]	4.794
C-C	COC(=O)n1[c]ccc1NN + [CH2]C(=O)c1ccccc1	4.577
C-O	methoxy radical, C[O] + NNc1ccc(CC(=O)c2ccccc2)n1[C]=O	4.363
C-H	[CH2]OC(=O)n1c(CC(=O)c2ccccc2)ccc1NN + hydrogen atom, [H]	4.356
C-C	COC(=O)n1c(C[C]=O)ccc1NN + phenyl radical, [c]1ccccc1	4.261
C-N	COC(=O)n1[c]ccc1CC(=O)c1ccccc1 + [NH]N	3.902
N-H	COC(=O)n1c(CC(=O)c2ccccc2)ccc1N[NH] + hydrogen atom, [H]	3.495
C-H	COC(=O)n1c([CH]C(=O)c2ccccc2)ccc1NN + hydrogen atom, [H]	3.407
N-H	COC(=O)n1c(CC(=O)c2ccccc2)ccc1[N]N + hydrogen atom, [H]	3.267
C-N	CO[C]=O + NNC1=CC=C(CC(=O)c2ccccc2)[N]1	3.139
C-C	[CH2]c1ccc(NN)n1C(=O)OC + O=[C]c1ccccc1	2.956
C-O	methyl radical, [CH3] + NNc1ccc(CC(=O)c2ccccc2)n1C([O])=O	2.262
N-N	COC(=O)n1c([NH])ccc1CC(=O)c1ccccc1 + amino radical, [NH2]	1.903

O=Cc1cc([SiH3])[nH]n1:

bond	radicals formed	bond dissociation enthalpy (eV)
C-H	O=Cc1[c]c([SiH3])[nH]n1 + hydrogen atom, [H]	5.270
N-H	O=CC1=N[N]C([SiH3])=C1 + hydrogen atom, [H]	4.816
C-Si	O=Cc1c[c][nH]n1 + [SiH3]	4.632
C-C	formyl radical, [CH]=O + [SiH3]c1c[c]n[nH]1	4.509
C-H	O=[C]c1cc([SiH3])[nH]n1 + hydrogen atom, [H]	3.995
Si-H	O=Cc1cc([SiH2])[nH]n1 + hydrogen atom, [H]	3.930

O=[N+]([O-])c1cnnnc1SC12CCCC1OCC2:

bond	radicals formed	bond dissociation enthalpy (eV)
C-H	O=[N+]([O-])c1[c]nnnc1SC12CCCC1OCC2 + hydrogen atom, [H]	4.784
C-H	O=[N+]([O-])c1cnnnc1SC12CC[CH]C1OCC2 + hydrogen atom, [H]	4.351
C-H	O=[N+]([O-])c1cnnnc1SC12C[CH]CC1OCC2 + hydrogen atom, [H]	4.295
C-H	O=[N+]([O-])c1cnnnc1SC12[CH]COC1CCC2 + hydrogen atom, [H]	4.275
C-H	O=[N+]([O-])c1cnnnc1SC12[CH]CCC1OCC2 + hydrogen atom, [H]	4.265
C-H	O=[N+]([O-])c1cnnnc1SC12CCC[C]1OCC2 + hydrogen atom, [H]	4.172
C-H	O=[N+]([O-])c1cnnnc1SC12C[CH]OC1CCC2 + hydrogen atom, [H]	4.126
C-S	O=[N+]([O-])c1[c]nnnc1 + [S]C12CCCC1OCC2	3.823
C-S	O=[N+]([O-])c1cnnnc1[S] + C1C[C]2CCOC2C1	3.342